Heats of reaction, calculated (isolated molecules, 298.15 K, ±0.5 to 1.2 kcal/mol):

reaction: type | ΔH (kcal/mol) | ΔG (kcal/mol)
- CC(=O)NCC(=O)Oc1ccccc1 + O = CC(=O)NCC(=O)O + Oc1ccccc1: hydrolysis of the C(=O)-O bond | -1.9 | -3.4
- CC(=O)NCC(=O)Oc1ccccc1 + ClCl = CC(=O)NCC(=O)Oc1ccc(Cl)cc1 + Cl: chlorination of the aromatic ring | -28.6 | -27.9
- CC(=O)NCC(=O)Oc1ccccc1 + ClCl = CC(=O)NCC(=O)Oc1ccccc1Cl + Cl: chlorination of the aromatic ring | -28.2 | -27.4
- CC(=O)NCC(=O)Oc1ccccc1 + ClCl = O=C(CCl)NCC(=O)Oc1ccccc1 + Cl: chlorination of a saturated carbon | -26.4 | -25.0
- CC(=O)NCC(=O)Oc1ccccc1 + O[N+](=O)[O-] = CC(=O)NCC(=O)Oc1ccc([N+](=O)[O-])cc1 + O: nitration of the aromatic ring with nitric acid | -29.6 | -27.9
- CC(=O)NCC(=O)Oc1ccccc1 + O = CC(=O)O + NCC(=O)Oc1ccccc1: hydrolysis of the C(=O)-N bond | 5.3 | 3.6
- CC(=O)NCC(=O)Oc1ccccc1 + ClCl = CC(=O)NC(Cl)C(=O)Oc1ccccc1 + Cl: chlorination of a saturated carbon | -27.2 | -26.3
- CC(=O)NCC(=O)Oc1ccccc1 + O[N+](=O)[O-] = CC(=O)NCC(=O)Oc1cccc([N+](=O)[O-])c1 + O: nitration of the aromatic ring with nitric acid | -29.1 | -27.4
- COC(C)(C)Sc1nc(Cl)no1 + OO = COC(C)(C)S(=O)c1nc(Cl)no1 + O: oxidation of the sulfur atom with hydrogen peroxide | -41.9 | -40.8
- COC(C)(C)Sc1nc(Cl)no1 + ClCl = COC(C)(CCl)Sc1nc(Cl)no1 + Cl: chlorination of a saturated carbon | -26.6 | -25.9
- COC(C)(C)Sc1nc(Cl)no1 + C = CC + COC(C)Sc1nc(Cl)no1: exchange of groups with methane | 3.8 | 2.3
- COC(C)(C)Sc1nc(Cl)no1 + ClCl = CC(C)(OCCl)Sc1nc(Cl)no1 + Cl: chlorination of a saturated carbon | -29.6 | -28.7
- O=C(C=Cc1ccco1)CCO + CO = COC(O)(C=Cc1ccco1)CCO: addition of methanol to the carbonyl group | -3.6 | 9.5
- O=C(C=Cc1ccco1)CCO + O[N+](=O)[O-] = O=C(C=Cc1occc1[N+](=O)[O-])CCO + O: nitration of the aromatic ring with nitric acid | -25.8 | -24.1
- O=C(C=Cc1ccco1)CCO + O = O=C(CCO)CC(O)c1ccco1: addition of water to the C=C bond | -4.7 | 7.1
- O=C(C=Cc1ccco1)CCO + Br = O=C(CCO)CC(Br)c1ccco1: addition of hydrogen bromide to the C=C bond | -9.6 | 1.1
- O=C(C=Cc1ccco1)CCO + O = O=C(CCO)C(O)Cc1ccco1: addition of water to the C=C bond | -4.3 | 7.2
- O=C(C=Cc1ccco1)CCO + Br = O=C(CCO)C(Br)Cc1ccco1: addition of hydrogen bromide to the C=C bond | -9.5 | 1.2
- O=C(C=Cc1ccco1)CCO + ClCl = O=C(C=Cc1occc1Cl)CCO + Cl: chlorination of the aromatic ring | -26.2 | -25.6
- O=C(C=Cc1ccco1)CCO + Cl = O=C(CCO)CC(Cl)c1ccco1: addition of hydrogen chloride to the C=C bond | -6.7 | 4.0
- ON=Cc1ccnc(B(O)O)n1 + O[N+](=O)[O-] = O=[N+]([O-])c1cc(C=NO)nc(B(O)O)n1 + O: nitration of the aromatic ring with nitric acid | -25.0 | -23.3
- ON=Cc1ccnc(B(O)O)n1 + ClCl = ON=Cc1nc(B(O)O)ncc1Cl + Cl: chlorination of the aromatic ring | -23.4 | -22.6
- ON=Cc1ccnc(B(O)O)n1 + ClCl = ON=Cc1cc(Cl)nc(B(O)O)n1 + Cl: chlorination of the aromatic ring | -30.5 | -30.1
- ON=Cc1ccnc(B(O)O)n1 + [H][H] = ONCc1ccnc(B(O)O)n1: hydrogenation of the C=N bond | -15.2 | -6.5
- ON=Cc1ccnc(B(O)O)n1 + O[N+](=O)[O-] = O=[N+]([O-])c1cnc(B(O)O)nc1C=NO + O: nitration of the aromatic ring with nitric acid | -20.6 | -18.7
- C#CCC(Cl)CCS + O = C#CCC(O)CCS + Cl: exchange of chlorine for hydroxyl | 3.9 | 4.2
- C#CCC(Cl)CCS = C#CC=CCCS + Cl: loss of hydrogen chloride | 13.7 | 2.5
- C#CCC(Cl)CCS + [H][H] = C=CCC(Cl)CCS: hydrogenation of the C#C bond to C=C | -40.4 | -31.6
- C#CCC(Cl)CCS + ClCl = C#CCC(Cl)C(Cl)CS + Cl: chlorination of a saturated carbon | -28.6 | -27.6
- C#CCC(Cl)CCS + C = C#CCC(Cl)CC + CS: exchange of groups with methane | 3.8 | 1.5
- C#CCC(Cl)CCS = C#CCC=CCS + Cl: loss of hydrogen chloride | 16.1 | 4.9
- C#CCC(Cl)CCS + C = C#CCC + SCCCCl: exchange of groups with methane | 5.2 | 2.9
- C#CCC(Cl)CCS + ClCl = C#CCC(Cl)(Cl)CCS + Cl: chlorination of a saturated carbon | -26.3 | -25.6
- CC(=O)Oc1ccc2ccc(C)nc2c1 + C = CC + Cc1ccc2ccc(OC=O)cc2n1: exchange of groups with methane | 10.3 | 10.0
- CC(=O)Oc1ccc2ccc(C)nc2c1 + ClCl = CC(=O)Oc1ccc2ccc(CCl)nc2c1 + Cl: chlorination of a saturated carbon | -26.5 | -25.4
- CC(=O)Oc1ccc2ccc(C)nc2c1 + O = CC(=O)O + Cc1ccc2ccc(O)cc2n1: hydrolysis of the C(=O)-O bond | -2.8 | -4.1
- CC(=O)Oc1ccc2ccc(C)nc2c1 + O[N+](=O)[O-] = CC(=O)Oc1ccc2ccc(C)nc2c1[N+](=O)[O-] + O: nitration of the aromatic ring with nitric acid | -23.1 | -21.8
- CC(=O)Oc1ccc2ccc(C)nc2c1 + ClCl = CC(=O)Oc1ccc2c(Cl)cc(C)nc2c1 + Cl: chlorination of the aromatic ring | -29.4 | -28.9
- CC(=O)Oc1ccc2ccc(C)nc2c1 + O[N+](=O)[O-] = CC(=O)Oc1ccc2cc([N+](=O)[O-])c(C)nc2c1 + O: nitration of the aromatic ring with nitric acid | -26.6 | -24.4
- CC(=O)Oc1ccc2ccc(C)nc2c1 + ClCl = Cc1ccc2ccc(OC(=O)CCl)cc2n1 + Cl: chlorination of a saturated carbon | -22.7 | -21.7
- CC(=O)Oc1ccc2ccc(C)nc2c1 + ClCl = CC(=O)Oc1ccc2ccc(C)nc2c1Cl + Cl: chlorination of the aromatic ring | -26.5 | -25.8
- C(=Nc1nnc[nH]1)C1(Sc2ccn[nH]2)CCCCCC1 + ClCl = Clc1cn[nH]c1SC1(C=Nc2nnc[nH]2)CCCCCC1 + Cl: chlorination of the aromatic ring | -25.8 | -25.3
- C(=Nc1nnc[nH]1)C1(Sc2ccn[nH]2)CCCCCC1 + OO = O=S(c1ccn[nH]1)C1(C=Nc2nnc[nH]2)CCCCCC1 + O: oxidation of the sulfur atom with hydrogen peroxide | -44.7 | -43.5
- C(=Nc1nnc[nH]1)C1(Sc2ccn[nH]2)CCCCCC1 + ClCl = Clc1cc(SC2(C=Nc3nnc[nH]3)CCCCCC2)[nH]n1 + Cl: chlorination of the aromatic ring | -24.6 | -24.4
- C(=Nc1nnc[nH]1)C1(Sc2ccn[nH]2)CCCCCC1 + O[N+](=O)[O-] = O=[N+]([O-])c1nnc(N=CC2(Sc3ccn[nH]3)CCCCCC2)[nH]1 + O: nitration of the aromatic ring with nitric acid | -20.9 | -19.4
- C(=Nc1nnc[nH]1)C1(Sc2ccn[nH]2)CCCCCC1 + O[N+](=O)[O-] = O=[N+]([O-])c1cn[nH]c1SC1(C=Nc2nnc[nH]2)CCCCCC1 + O: nitration of the aromatic ring with nitric acid | -23.6 | -21.8
- C(=Nc1nnc[nH]1)C1(Sc2ccn[nH]2)CCCCCC1 + ClCl = ClC1CCCCC(C=Nc2nnc[nH]2)(Sc2ccn[nH]2)C1 + Cl: chlorination of a saturated carbon | -28.6 | -27.9
- C(=Nc1nnc[nH]1)C1(Sc2ccn[nH]2)CCCCCC1 + [H][H] = c1cc(SC2(CNc3nnc[nH]3)CCCCCC2)[nH]n1: hydrogenation of the C=N bond | -17.8 | -9.6
- C(=Nc1nnc[nH]1)C1(Sc2ccn[nH]2)CCCCCC1 + ClCl = ClC1CCCCCC1(C=Nc1nnc[nH]1)Sc1ccn[nH]1 + Cl: chlorination of a saturated carbon | -27.4 | -26.6
- O=[N+]([O-])PCC1CO1 + O = O=[N+]([O-])PCC(O)CO: opening of the epoxide with water | -23.4 | -11.7
- O=[N+]([O-])PCC1CO1 + C = CC1CO1 + CP[N+](=O)[O-]: exchange of groups with methane | 1.9 | -0.4
- O=[N+]([O-])PCC1CO1 + ClCl = O=[N+]([O-])PC(Cl)C1CO1 + Cl: chlorination of a saturated carbon | -25.4 | -24.8
- O=[N+]([O-])PCC1CO1 + ClCl = O=[N+]([O-])PCC1(Cl)CO1 + Cl: chlorination of a saturated carbon | -29.5 | -28.6
- C=C(C)CC(F)=S + Br = CC(CBr)CC(F)=S: addition of hydrogen bromide to the C=C bond | -15.8 | -4.8
- C=C(C)CC(F)=S + Cl = CC(C)(Cl)CC(F)=S: addition of hydrogen chloride to the C=C bond | -16.4 | -4.8
- C=C(C)CC(F)=S + C=CC=C = CC1(CC(F)=S)CC=CCC1: Diels-Alder reaction with 1,3-butadiene | -39.4 | -23.4
- C=C(C)CC(F)=S + O = CC(C)(O)CC(F)=S: addition of water to the C=C bond | -13.9 | -1.9
- C=C(C)CC(F)=S + C = C=CCC(F)=S + CC: exchange of groups with methane | 6.3 | 5.3
- C=C(C)CC(F)=S + O = CC(CO)CC(F)=S: addition of water to the C=C bond | -8.0 | 4.1
- C=C(C)CC(F)=S + [H][H] = CC(C)CC(F)=S: hydrogenation of the C=C bond | -29.6 | -20.7
- C=C(C)CC(F)=S + ClCl = C=C(CCl)CC(F)=S + Cl: chlorination of a saturated carbon | -27.0 | -26.1
- C#CCOc1cccc(C(=O)O)c1 + O[N+](=O)[O-] = C#CCOc1cccc(C(=O)O)c1[N+](=O)[O-] + O: nitration of the aromatic ring with nitric acid | -19.5 | -17.9
- C#CCOc1cccc(C(=O)O)c1 + CO = C#CCOc1cccc(C(=O)OC)c1 + O: esterification with methanol | -4.9 | -3.6
- C#CCOc1cccc(C(=O)O)c1 + C = C#CC + COc1cccc(C(=O)O)c1: exchange of groups with methane | 0.4 | -1.0
- C#CCOc1cccc(C(=O)O)c1 + [H][H] = C=CCOc1cccc(C(=O)O)c1: hydrogenation of the C#C bond to C=C | -42.9 | -34.3
- C#CCOc1cccc(C(=O)O)c1 = C#CCOc1ccccc1 + O=C=O: loss of carbon dioxide | -3.7 | -14.4
- C#CCOc1cccc(C(=O)O)c1 + ClCl = C#CCOc1cc(Cl)cc(C(=O)O)c1 + Cl: chlorination of the aromatic ring | -28.7 | -28.1
- C#CCOc1cccc(C(=O)O)c1 + ClCl = C#CC(Cl)Oc1cccc(C(=O)O)c1 + Cl: chlorination of a saturated carbon | -27.3 | -26.6
- C#CCOc1cccc(C(=O)O)c1 + ClCl = C#CCOc1cccc(C(=O)O)c1Cl + Cl: chlorination of the aromatic ring | -20.7 | -20.1
- CC(=O)NCP(C)c1cccc(C)c1[N+](=O)[O-] + O = CC(=O)O + Cc1cccc(P(C)CN)c1[N+](=O)[O-]: hydrolysis of the C(=O)-N bond | 6.5 | 4.5
- CC(=O)NCP(C)c1cccc(C)c1[N+](=O)[O-] + ClCl = CC(=O)NCP(CCl)c1cccc(C)c1[N+](=O)[O-] + Cl: chlorination of a saturated carbon | -26.0 | -25.4
- CC(=O)NCP(C)c1cccc(C)c1[N+](=O)[O-] + ClCl = CC(=O)NCP(C)c1ccc(Cl)c(C)c1[N+](=O)[O-] + Cl: chlorination of the aromatic ring | -27.3 | -27.7
- CC(=O)NCP(C)c1cccc(C)c1[N+](=O)[O-] + 3 [H][H] = CC(=O)NCP(C)c1cccc(C)c1N + 2 O: reduction of the nitro group with hydrogen | -115.2 | -112.1
- CC(=O)NCP(C)c1cccc(C)c1[N+](=O)[O-] + O[N+](=O)[O-] = CC(=O)NCP(C)c1ccc([N+](=O)[O-])c(C)c1[N+](=O)[O-] + O: nitration of the aromatic ring with nitric acid | -25.0 | -23.9
- CC(=O)NCP(C)c1cccc(C)c1[N+](=O)[O-] + C = CC + Cc1cccc(P(C)CNC=O)c1[N+](=O)[O-]: exchange of groups with methane | 9.8 | 8.8
- CC(=O)NCP(C)c1cccc(C)c1[N+](=O)[O-] + O[N+](=O)[O-] = CC(=O)NCP(C)c1c([N+](=O)[O-])ccc(C)c1[N+](=O)[O-] + O: nitration of the aromatic ring with nitric acid | -21.4 | -20.0
- CC(=O)NCP(C)c1cccc(C)c1[N+](=O)[O-] + ClCl = CC(=O)NCP(C)c1cccc(CCl)c1[N+](=O)[O-] + Cl: chlorination of a saturated carbon | -25.8 | -25.3
- CN(C)COC(=O)C(N)S(C)(=O)=O + O = CN(C)CO + CS(=O)(=O)C(N)C(=O)O: hydrolysis of the C(=O)-O bond | 6.0 | 4.6
- CN(C)COC(=O)C(N)S(C)(=O)=O + C = CC(=O)OCN(C)C + CS(=O)(=O)CN: exchange of groups with methane | 2.7 | -1.1
- CN(C)COC(=O)C(N)S(C)(=O)=O + C = CC(N)S(C)(=O)=O + CN(C)COC=O: exchange of groups with methane | 5.9 | 3.2
- CN(C)COC(=O)C(N)S(C)(=O)=O + ClCl = CN(C)C(Cl)OC(=O)C(N)S(C)(=O)=O + Cl: chlorination of a saturated carbon | -31.2 | -30.0
- CN(C)COC(=O)C(N)S(C)(=O)=O + ClCl = CN(C)COC(=O)C(N)(Cl)S(C)(=O)=O + Cl: chlorination of a saturated carbon | -24.6 | -23.6